Tautomers, calculated (gas phase, 298.15 K, ±0.011 to 0.03 eV)

{"tautomer_a": "COC(=O)C1CCC(OC)C1", "tautomer_b": "COC(O)=C1CCC(OC)C1", "delta_h_a_to_b_ev": 1.171, "delta_g_a_to_b_ev": 1.126, "b_at_equilibrium": "<1"}
{"tautomer_a": "O=C(S)CF", "tautomer_b": "OC(=S)CF", "delta_h_a_to_b_ev": 0.240, "delta_g_a_to_b_ev": 0.246, "b_at_equilibrium": "<1"}
{"tautomer_a": "O=C(S)CF", "tautomer_b": "OC(S)=CF", "delta_h_a_to_b_ev": 0.783, "delta_g_a_to_b_ev": 0.781, "b_at_equilibrium": "<1"}
{"tautomer_a": "NCC(=O)Nc1cccc(C(=O)O)c1", "tautomer_b": "NC=C(O)Nc1cccc(C(=O)O)c1", "delta_h_a_to_b_ev": 1.048, "delta_g_a_to_b_ev": 1.028, "b_at_equilibrium": "<1"}
{"tautomer_a": "NCC(=O)Nc1cccc(C(=O)O)c1", "tautomer_b": "N=CC(O)Nc1cccc(C(=O)O)c1", "delta_h_a_to_b_ev": 1.026, "delta_g_a_to_b_ev": 1.041, "b_at_equilibrium": "<1"}
{"tautomer_a": "NCC(=O)Nc1cccc(C(=O)O)c1", "tautomer_b": "NCC(O)=Nc1cccc(C(=O)O)c1", "delta_h_a_to_b_ev": 0.585, "delta_g_a_to_b_ev": 0.587, "b_at_equilibrium": "<1"}
{"tautomer_a": "O=C(CCO)OCO", "tautomer_b": "OCC=C(O)OCO", "delta_h_a_to_b_ev": 1.056, "delta_g_a_to_b_ev": 1.047, "b_at_equilibrium": "<1"}
{"tautomer_a": "O=[N+]([O-])CSCOc1ccccc1", "tautomer_b": "[O-][N+](O)=CSCOc1ccccc1", "delta_h_a_to_b_ev": 0.494, "delta_g_a_to_b_ev": 0.494, "b_at_equilibrium": "<1"}
{"tautomer_a": "COOCCCCC(C)=O", "tautomer_b": "C=C(O)CCCCOOC", "delta_h_a_to_b_ev": 0.529, "delta_g_a_to_b_ev": 0.522, "b_at_equilibrium": "<1"}
{"tautomer_a": "COOCCCCC(C)=O", "tautomer_b": "COOCCCC=C(C)O", "delta_h_a_to_b_ev": 0.351, "delta_g_a_to_b_ev": 0.399, "b_at_equilibrium": "<1"}
{"tautomer_a": "O=C1CCC(Cl)N1", "tautomer_b": "OC1=NC(Cl)CC1", "delta_h_a_to_b_ev": 0.545, "delta_g_a_to_b_ev": 0.549, "b_at_equilibrium": "<1"}
{"tautomer_a": "O=C1CCC(Cl)N1", "tautomer_b": "OC1=CCC(Cl)N1", "delta_h_a_to_b_ev": 1.109, "delta_g_a_to_b_ev": 1.108, "b_at_equilibrium": "<1"}
{"tautomer_a": "C=CCCC(=O)N(C)CCO", "tautomer_b": "C=CCC=C(O)N(C)CCO", "delta_h_a_to_b_ev": 1.027, "delta_g_a_to_b_ev": 1.061, "b_at_equilibrium": "<1"}
{"tautomer_a": "COC(=O)CC(=C=O)c1ccccc1", "tautomer_b": "COC(O)=CC(=C=O)c1ccccc1", "delta_h_a_to_b_ev": 0.928, "delta_g_a_to_b_ev": 0.939, "b_at_equilibrium": "<1"}
{"tautomer_a": "COCC(=O)OCO", "tautomer_b": "COC=C(O)OCO", "delta_h_a_to_b_ev": 1.092, "delta_g_a_to_b_ev": 1.081, "b_at_equilibrium": "<1"}
{"tautomer_a": "COC(=O)OCC=O", "tautomer_b": "COC(=O)OC=CO", "delta_h_a_to_b_ev": 0.267, "delta_g_a_to_b_ev": 0.260, "b_at_equilibrium": "<1"}
{"tautomer_a": "C#CC=CC=C=O", "tautomer_b": "C#CC=CC#CO", "delta_h_a_to_b_ev": 1.417, "delta_g_a_to_b_ev": 1.380, "b_at_equilibrium": "<1"}